## Bond strengths, computed (gas phase, 298.15 K, from a machine-learned potential, ±2 kJ/mol)

### C=COC(C=CCF)[N+](=O)[O-]

| bond | radicals formed | bond dissociation enthalpy (kJ/mol) |
| --- | --- | --- |
| C-O | vinyl radical ([CH]=C) + [O]C(C=CCF)[N+](=O)[O-] | 424 |
| C-O | C=C[O] + O=[N+]([O-])[CH]C=CCF | 210 |
| C-C | C=CO[CH][N+](=O)[O-] + [CH]=CCF | 412 |
| C-C | [CH]=CC(OC=C)[N+](=O)[O-] + [CH2]F | 434 |
| C-F | [CH2]C=CC(OC=C)[N+](=O)[O-] + fluorine atom ([F]) | 406 |
| C-H | [CH]=COC(C=CCF)[N+](=O)[O-] + hydrogen atom ([H]) | 473 |
| C-H | C=[C]OC(C=CCF)[N+](=O)[O-] + hydrogen atom ([H]) | 464 |
| C-H | C=CO[C](C=CCF)[N+](=O)[O-] + hydrogen atom ([H]) | 354 |
| C-H | C=COC([C]=CCF)[N+](=O)[O-] + hydrogen atom ([H]) | 476 |
| C-H | C=COC(C=[C]CF)[N+](=O)[O-] + hydrogen atom ([H]) | 466 |
| C-H | C=COC(C=C[CH]F)[N+](=O)[O-] + hydrogen atom ([H]) | 352 |
| C-N | C=CO[CH]C=CCF + O=[N+][O-] | 185 |

### C#Cc1cncc(Cl)n1

| bond | radicals formed | bond dissociation enthalpy (kJ/mol) |
| --- | --- | --- |
| C-C | [C]#C + Clc1cnc[c]n1 | 559 |
| C-Cl | C#Cc1cnc[c]n1 + chlorine atom ([Cl]) | 384 |
| C-H | [C]#Cc1cncc(Cl)n1 + hydrogen atom ([H]) | 561 |
| C-H | C#Cc1[c]ncc(Cl)n1 + hydrogen atom ([H]) | 459 |
| C-H | C#Cc1cn[c]c(Cl)n1 + hydrogen atom ([H]) | 457 |

### C=CC([SiH3])CC(C=C)C=O

| bond | radicals formed | bond dissociation enthalpy (kJ/mol) |
| --- | --- | --- |
| C-C | vinyl radical ([CH]=C) + C=CC(C=O)C[CH][SiH3] | 410 |
| C-Si | C=C[CH]CC(C=C)C=O + [SiH3] | 298 |
| C-C | C=C[CH][SiH3] + [CH2]C(C=C)C=O | 309 |
| C-C | [CH2]C([SiH3])C=C + C=C[CH]C=O | 284 |
| C-C | C=CC([SiH3])C[CH]C=O + vinyl radical ([CH]=C) | 380 |
| C-C | C=C[CH]CC([SiH3])C=C + formyl radical ([CH]=O) | 290 |
| C-H | [CH]=CC([SiH3])CC(C=C)C=O + hydrogen atom ([H]) | 466 |
| C-H | C=[C]C([SiH3])CC(C=C)C=O + hydrogen atom ([H]) | 449 |
| C-H | C=C[C]([SiH3])CC(C=C)C=O + hydrogen atom ([H]) | 350 |
| Si-H | C=CC([SiH2])CC(C=C)C=O + hydrogen atom ([H]) | 388 |
| C-H | C=CC([SiH3])[CH]C(C=C)C=O + hydrogen atom ([H]) | 410 |
| C-H | C=C[C](C=O)CC([SiH3])C=C + hydrogen atom ([H]) | 330 |
| C-H | C=[C]C(C=O)CC([SiH3])C=C + hydrogen atom ([H]) | 454 |
| C-H | [CH]=CC(C=O)CC([SiH3])C=C + hydrogen atom ([H]) | 467 |
| C-H | C=CC([SiH3])CC([C]=O)C=C + hydrogen atom ([H]) | 374 |

### NCCC(O)CCc1ccccc1

| bond | radicals formed | bond dissociation enthalpy (kJ/mol) |
| --- | --- | --- |
| C-N | amino radical ([NH2]) + [CH2]CC(O)CCc1ccccc1 | 368 |
| C-C | [CH2]N + [CH2]C(O)CCc1ccccc1 | 353 |
| C-C | [CH2]CN + O[CH]CCc1ccccc1 | 371 |
| C-O | NCC[CH]CCc1ccccc1 + hydroxyl radical ([OH]) | 412 |
| C-C | NCC[CH]O + [CH2]Cc1ccccc1 | 355 |
| C-C | [CH2]C(O)CCN + benzyl radical ([CH2]c1ccccc1) | 325 |
| C-C | [CH2]CC(O)CCN + phenyl radical ([c]1ccccc1) | 428 |
| N-H | [NH]CCC(O)CCc1ccccc1 + hydrogen atom ([H]) | 420 |
| C-H | N[CH]CC(O)CCc1ccccc1 + hydrogen atom ([H]) | 382 |
| C-H | NC[CH]C(O)CCc1ccccc1 + hydrogen atom ([H]) | 415 |
| C-H | NCC[C](O)CCc1ccccc1 + hydrogen atom ([H]) | 391 |
| O-H | NCCC([O])CCc1ccccc1 + hydrogen atom ([H]) | 450 |
| C-H | NCCC(O)[CH]Cc1ccccc1 + hydrogen atom ([H]) | 416 |
| C-H | NCCC(O)C[CH]c1ccccc1 + hydrogen atom ([H]) | 376 |
| C-H | NCCC(O)CCc1[c]cccc1 + hydrogen atom ([H]) | 474 |
| C-H | NCCC(O)CCc1c[c]ccc1 + hydrogen atom ([H]) | 466 |
| C-H | NCCC(O)CCc1cc[c]cc1 + hydrogen atom ([H]) | 472 |

### CC(=O)OCC=Cc1cccc(C2CC2)c1

| bond | radicals formed | bond dissociation enthalpy (kJ/mol) |
| --- | --- | --- |
| C-C | methyl radical ([CH3]) + O=[C]OCC=Cc1cccc(C2CC2)c1 | 391 |
| C-O | acetyl radical (C[C]=O) + [O]CC=Cc1cccc(C2CC2)c1 | 418 |
| C-O | CC([O])=O + [CH2]C=Cc1cccc(C2CC2)c1 | 293 |
| C-C | [CH2]OC(C)=O + [CH]=Cc1cccc(C2CC2)c1 | 419 |
| C-C | [CH]=CCOC(C)=O + [c]1cccc(C2CC2)c1 | 489 |
| C-C | CC(=O)OCC=Cc1c[c]ccc1 + [CH]1CC1 | 470 |
| C-H | [CH2]C(=O)OCC=Cc1cccc(C2CC2)c1 + hydrogen atom ([H]) | 412 |
| C-H | CC(=O)O[CH]C=Cc1cccc(C2CC2)c1 + hydrogen atom ([H]) | 334 |
| C-H | CC(=O)OC[C]=Cc1cccc(C2CC2)c1 + hydrogen atom ([H]) | 459 |
| C-H | CC(=O)OCC=[C]c1cccc(C2CC2)c1 + hydrogen atom ([H]) | 441 |
| C-H | CC(=O)OCC=Cc1[c]ccc(C2CC2)c1 + hydrogen atom ([H]) | 471 |
| C-H | CC(=O)OCC=Cc1c[c]cc(C2CC2)c1 + hydrogen atom ([H]) | 470 |
| C-H | CC(=O)OCC=Cc1cc[c]c(C2CC2)c1 + hydrogen atom ([H]) | 470 |
| C-H | CC(=O)OCC=Cc1cccc([C]2CC2)c1 + hydrogen atom ([H]) | 409 |
| C-H | CC(=O)OCC=Cc1cccc(C2[CH]C2)c1 + hydrogen atom ([H]) | 453 |
| C-H | CC(=O)OCC=Cc1[c]c(C2CC2)ccc1 + hydrogen atom ([H]) | 470 |

### ON=CC1(Cl)CCCCSCC1

| bond | radicals formed | bond dissociation enthalpy (kJ/mol) |
| --- | --- | --- |
| N-O | hydroxyl radical ([OH]) + [N]=CC1(Cl)CCCCSCC1 | 258 |
| C-C | [CH]=NO + Cl[C]1CCCCSCC1 | 376 |
| C-Cl | ON=C[C]1CCCCSCC1 + chlorine atom ([Cl]) | 287 |
| O-H | [O]N=CC1(Cl)CCCCSCC1 + hydrogen atom ([H]) | 353 |
| C-H | ON=[C]C1(Cl)CCCCSCC1 + hydrogen atom ([H]) | 443 |
| C-H | ON=CC1(Cl)[CH]CCCSCC1 + hydrogen atom ([H]) | 398 |
| C-H | ON=CC1(Cl)C[CH]CCSCC1 + hydrogen atom ([H]) | 401 |
| C-H | ON=CC1(Cl)CC[CH]CSCC1 + hydrogen atom ([H]) | 397 |
| C-H | ON=CC1(Cl)CCC[CH]SCC1 + hydrogen atom ([H]) | 387 |
| C-H | ON=CC1(Cl)C[CH]SCCCC1 + hydrogen atom ([H]) | 376 |
| C-H | ON=CC1(Cl)[CH]CSCCCC1 + hydrogen atom ([H]) | 398 |

### CSc1cccc(CCl)c1

| bond | radicals formed | bond dissociation enthalpy (kJ/mol) |
| --- | --- | --- |
| C-S | methyl radical ([CH3]) + [S]c1cccc(CCl)c1 | 283 |
| C-S | C[S] + ClCc1c[c]ccc1 | 362 |
| C-C | CSc1c[c]ccc1 + [CH2]Cl | 420 |
| C-Cl | [CH2]c1cccc(SC)c1 + chlorine atom ([Cl]) | 299 |
| C-H | [CH2]Sc1cccc(CCl)c1 + hydrogen atom ([H]) | 394 |
| C-H | CSc1[c]ccc(CCl)c1 + hydrogen atom ([H]) | 470 |
| C-H | CSc1c[c]cc(CCl)c1 + hydrogen atom ([H]) | 471 |
| C-H | CSc1cc[c]c(CCl)c1 + hydrogen atom ([H]) | 476 |
| C-H | CSc1cccc([CH]Cl)c1 + hydrogen atom ([H]) | 359 |
| C-H | CSc1[c]c(CCl)ccc1 + hydrogen atom ([H]) | 471 |

### NC(=O)N1CCCCC1

| bond | radicals formed | bond dissociation enthalpy (kJ/mol) |
| --- | --- | --- |
| C-N | amino radical ([NH2]) + O=[C]N1CCCCC1 | 394 |
| C-N | N[C]=O + C1CC[N]CC1 | 374 |
| N-H | [NH]C(=O)N1CCCCC1 + hydrogen atom ([H]) | 445 |
| C-H | NC(=O)N1[CH]CCCC1 + hydrogen atom ([H]) | 391 |
| C-H | NC(=O)N1C[CH]CCC1 + hydrogen atom ([H]) | 421 |
| C-H | NC(=O)N1CC[CH]CC1 + hydrogen atom ([H]) | 414 |